Enthalpies of isomers of C8H10N2O2 (calculated, gas phase, 298.15 K, from a machine-learned potential, ±2 kJ/mol)

isomer: relative enthalpy (kJ/mol)
- CC[C@H]1C(=O)NC(=O)[C@@H]1CC#N: 0
- N#C[C@H]1C[C@H](C(N)=O)CCC1=O: 43